Calculated isomers (isolated molecules, 298.15 K)

C17H18N2O (±0.9 kcal/mol)

isomer                                          enthalpy above the lowest of these (kcal/mol)
O=C(Nc1ccccc1)[C@@H]1CCCc2cnccc2C1              0.0
CNc1cnccc1CC(=O)c1ccc2c(c1)CCC2                 13.7
COc1nc(CCCn2cccc2)cc2ccccc12                    16.3
O=C(N[C@@H]1C[C@@H]2NCC[C@@H]21)c1cccc2ccccc12  18.3
COc1ccnc2c1[C@@H](/C=N/c1ccccc1)CCC2            27.9
O=Cc1cccc(Cc2nncc3c2CCCCC3)c1                   32.2
O[C@@H](c1ccccc1)C1(/C=C/c2ccncn2)CCC1          45.8
NNc1ccccc1C#C[C@@H]1CCCCc2occc21                79.9
C#C[C@@]1(C#Cc2ncncc2C)C[C@@H]2CC[C@@H]2CCO1    125.5

C6H13FN2O3S (±0.2 kcal/mol)

isomer                            enthalpy above the lowest of these (kcal/mol)
CCO[C@@H]1NCC[C@]1(F)S(N)(=O)=O   0.0
CCO[C@@H]1NCC[C@@]1(F)S(N)(=O)=O  1.9

C9H17FN2OS (±0.2 kcal/mol)

isomer                                          enthalpy above the lowest of these (kcal/mol)
CCO[C@@H]1C[C@@H]2[C@H](N1)[N@@]2[C@@](C)(F)CS  0.0
CCO[C@@H]1C[C@@H]2[C@H](N1)[N@]2[C@@](C)(F)CS   1.0
CCO[C@@H]1C[C@@H]2[C@H](N1)[N@@]2[C@](C)(F)CS   1.1

C9H18FN (±0.2 kcal/mol)

isomer                         enthalpy above the lowest of these (kcal/mol)
CC(C)(C)[C@@H]1CCN[C@@H](F)C1  0.0
CC(C)(C)[C@@H]1CCN[C@H](F)C1   3.8

C11H12O4 (±0.7 kcal/mol)

isomer                          enthalpy above the lowest of these (kcal/mol)
COC(=O)[C@@H](CC(=O)O)c1ccccc1  0.0
CC(=O)OC(OC(C)=O)c1ccccc1       3.1
COC(=O)C(C(=O)OC)c1ccccc1       15.0
CC(=O)[C@@H](O)C(=O)OCc1ccccc1  19.2
CC(=O)COC(=O)[C@@H](O)c1ccccc1  19.2

C11H20N2O4S (±0.3 kcal/mol)

isomer                                              enthalpy above the lowest of these (kcal/mol)
O=S(=O)([C@@H]1CC[C@H]2NCOC[C@@H]12)[C@H]1NCCCO1    0.0
O=S(=O)([C@@H]1CC[C@@H]2NCOC[C@@H]21)[C@H]1NCCCO1   3.7
O=S(=O)([C@@H]1CC[C@H]2NCOC[C@H]12)[C@H]1NCCCO1     4.2
O=S(=O)([C@@H]1NCCCO1)[C@@H]1CC[C@@H]2NCOC[C@@H]21  8.4

C12H19NO3 (±0.3 kcal/mol)

isomer                                      enthalpy above the lowest of these (kcal/mol)
C=C[C@@H]1C[C@@H](/C=N/OC(C)=O)CC[C@@H]1CO  0.0
C=C[C@@H]1C[C@@H](/C=N\OC(C)=O)CC[C@@H]1CO  0.5
C=C[C@@H]1C[C@@H](/C=N\OC(C)=O)CC[C@H]1CO   0.7
C=C[C@@H]1C[C@@H](/C=N/OC(C)=O)CC[C@H]1CO   1.2

C14H19N3O7 (±1 kcal/mol)

isomer                                                               enthalpy above the lowest of these (kcal/mol)
CN[C@@H]1NCC[C@@H](O[C@@H](c2ccoc2C(C)=O)[N+](=O)[O-])[C@@H]1C(=O)O  0.0
CCO[C@@H](O)c1ccc([N+](=O)[O-])nc1[C@@H](CC[C@@]1(N)CO1)C(=O)O       4.0